Calculated reaction energies (isolated molecules, 298.15 K, machine-learned potential, ±3 kJ/mol):

reaction	type	heat of reaction (kJ/mol)	Gibbs energy of reaction (kJ/mol)
CSC1OC1C1CC=CCC1 = C=CC1OC1SC + C=CC=C	reverse of the Diels-Alder reaction with 1,3-butadiene	167	106
C=C + CSC1OC1C = C=CC1OC1SC + C	reverse of the exchange of groups with methane	-20	-16
CSC1OC1C(Br)CBr = C=CC1OC1SC + BrBr	reverse of the addition of bromine to the C=C bond	116	68
CSC1OC1C(C)Br = C=CC1OC1SC + Br	reverse of the addition of hydrogen bromide to the C=C bond	78	33
CSC1OC1CCCl = C=CC1OC1SC + Cl	reverse of the addition of hydrogen chloride to the C=C bond	59	16
CSC1OC1C(C)Cl = C=CC1OC1SC + Cl	reverse of the addition of hydrogen chloride to the C=C bond	66	22
C=CC1OC1(Cl)SC + Cl = C=CC1OC1SC + ClCl	reverse of the chlorination of a saturated carbon	123	119
CCC1OC1SC = C=CC1OC1SC + [H][H]	reverse of the hydrogenation of the C=C bond	127	91
CC(=O)Oc1cc([N+](=O)[O-])c2nc(Br)[nH]c2c1 + O = CC(=O)Oc1ccc2nc(Br)[nH]c2c1 + O[N+](=O)[O-]	reverse of the nitration of the aromatic ring with nitric acid	102	96
CC(=O)Oc1cc2[nH]c(Br)nc2cc1[N+](=O)[O-] + O = CC(=O)Oc1ccc2nc(Br)[nH]c2c1 + O[N+](=O)[O-]	reverse of the nitration of the aromatic ring with nitric acid	109	101
CC(=O)Oc1cc(Cl)c2nc(Br)[nH]c2c1 + Cl = CC(=O)Oc1ccc2nc(Br)[nH]c2c1 + ClCl	reverse of the chlorination of the aromatic ring	115	113
O=C(CCl)Oc1ccc2nc(Br)[nH]c2c1 + Cl = CC(=O)Oc1ccc2nc(Br)[nH]c2c1 + ClCl	reverse of the chlorination of a saturated carbon	95	91
CC(=O)Oc1ccc2nc(Cl)[nH]c2c1 + Br = CC(=O)Oc1ccc2nc(Br)[nH]c2c1 + Cl	reverse of the exchange of bromine for chlorine	-3	-3
CC(=O)O + Oc1ccc2nc(Br)[nH]c2c1 = CC(=O)Oc1ccc2nc(Br)[nH]c2c1 + O	reverse of the hydrolysis of the C(=O)-O bond	8	13
CC(=O)Oc1cc2[nH]c(Br)nc2cc1Cl + Cl = CC(=O)Oc1ccc2nc(Br)[nH]c2c1 + ClCl	reverse of the chlorination of the aromatic ring	115	112
CC + O=COc1ccc2nc(Br)[nH]c2c1 = CC(=O)Oc1ccc2nc(Br)[nH]c2c1 + C	reverse of the exchange of groups with methane	-43	-42